# Binding of pairs of molecules, computed (gas phase, best geometry found, against the relaxed molecules far apart, ±0.1 kcal/mol)

pair	binding energy (kcal/mol)	closest contact
O=C1CC[C@@H]1Br with hydrogen bromide, Br	5.3	O···H 1.93 Å
CC#CC1C=C1 with aniline, Nc1ccccc1	6.6	C···H 2.51 Å
C#CCC(C)=N with toluene, Cc1ccccc1	5.3	N···H 2.71 Å
guanidinium, NC(N)=[NH2+] with hydrogen fluoride, F	10.7	H···F 2.06 Å
chloroform, ClC(Cl)Cl with hydrazine, NN	5.8	H···N 2.20 Å
O/N=C/F with methyl formate, COC=O	8.8	H···O 1.82 Å
C=CCP with chloromethane, CCl	2.7	H···H 2.70 Å
O=C(O)NCF with chlorobenzene, Clc1ccccc1	5.3	O···H 2.31 Å